Geometry and vibrations (calculated, isolated molecules, Å, at the energy minimum)

**C#CCC(=O)NC(C)=O, C6H7NO2**

Harmonic vibrations (cm^-1): 35, 69, 112, 123, 196, 225, 308, 331, 394, 511, 543, 552, 602, 648, 656, 681, 735, 847, 949, 970, 1002, 1051, 1067, 1222, 1237, 1300, 1319, 1418, 1454, 1459, 1481, 1525, 1775, 1790, 2180, 3070, 3070, 3113, 3146, 3180, 3458, 3566
Zero-point energy: 319.2 kJ/mol
Entropy at 298.15 K (vibrations below 60 cm^-1 counted as 60): 404.4 J/(mol K)
Rotational constants (GHz): 2.645, 1.124, 0.797

16
C#CCC(=O)NC(C)=O C6H7NO2
C 2.14 -2.29 1.16
C 2.11 -1.26 0.52
C 2.00 -0.02 -0.24
C 0.59 0.54 -0.41
O 0.43 1.58 -1.02
N -0.41 -0.20 0.16
C -1.79 0.05 0.19
C -2.31 1.27 -0.49
O -2.50 -0.75 0.76
H 2.19 -3.19 1.72
H 2.40 -0.16 -1.24
H 2.59 0.76 0.23
H -0.14 -1.04 0.65
H -2.04 1.27 -1.55
H -3.39 1.28 -0.37
H -1.87 2.16 -0.06

**C#CCC1=CCC[C@@H]1CCl, C9H11Cl**

Harmonic vibrations (cm^-1): 49, 80, 98, 111, 197, 245, 253, 332, 358, 384, 453, 603, 621, 644, 654, 697, 701, 804, 835, 865, 896, 930, 949, 963, 1006, 1031, 1054, 1096, 1162, 1196, 1205, 1227, 1258, 1283, 1290, 1328, 1335, 1338, 1360, 1392, 1474, 1490, 1493, 1508, 1707, 2173, 2992, 3029, 3032, 3060, 3083, 3087, 3091, 3114, 3147, 3190, 3461
Zero-point energy: 457.0 kJ/mol
Entropy at 298.15 K (vibrations below 60 cm^-1 counted as 60): 419.3 J/(mol K)
Rotational constants (GHz): 1.283, 0.980, 0.690

21
C#CCC1=CCC[C@@H]1CCl C9H11Cl
C -2.40 -1.54 2.03
C -1.67 -0.60 1.89
C -0.77 0.54 1.67
C 0.27 0.24 0.63
C 1.59 0.32 0.78
C 2.34 -0.09 -0.46
C 1.23 -0.11 -1.53
C -0.09 -0.26 -0.75
C -1.29 0.42 -1.39
Cl -1.09 2.20 -1.48
H -3.05 -2.37 2.18
H -0.29 0.81 2.61
H -1.37 1.40 1.35
H 2.09 0.61 1.70
H 2.78 -1.08 -0.32
H 3.15 0.59 -0.72
H 1.21 0.85 -2.04
H 1.36 -0.90 -2.27
H -0.38 -1.32 -0.67
H -1.44 0.07 -2.40
H -2.19 0.24 -0.81